# Geometry, computed (gas phase, Å, at the energy minimum)

45
C16H23N5O
H -1.4951 -2.3941 -0.6708
H -0.3563 0.8460 1.5548
H -1.1981 -1.1955 -2.6375
N -2.1076 2.6747 -2.6185
H 0.5839 1.3546 -0.6319
C -4.4665 2.4447 -2.3639
N -3.1139 0.5181 -2.7291
C 1.8786 -1.7633 1.6755
N -0.4924 -0.5426 -2.3164
C 2.9887 0.4814 1.7071
H 1.0979 -3.6123 1.9020
H -0.6069 0.5421 -4.0753
H 3.4198 -4.0042 2.7911
H 2.7636 -0.8393 3.3839
H -5.4366 2.8871 -2.1974
H 3.3048 0.4360 0.6579
H 0.3582 -0.9690 2.9209
C 1.5848 3.6140 1.3861
C -4.3067 1.0771 -2.5300
O 3.0198 -3.7869 1.9470
H -3.3477 4.2866 -2.3033
H 3.6949 1.1190 2.2346
C -0.7103 0.7181 -3.0027
H 1.5454 4.6627 1.2351
C -2.0647 1.3478 -2.7622
C 2.9628 -0.9083 2.3122
H 0.2616 -2.4054 -0.6407
H 0.0531 1.4403 -2.7241
C 0.5220 -1.0748 1.8449
N 1.6659 1.0989 1.8324
H 2.1113 -1.8954 0.6119
H 3.9334 -1.3832 2.1728
C -0.6200 -1.8649 -0.2862
H -5.1559 0.4060 -2.5051
C 1.6279 2.4234 1.5878
H -1.5139 0.0524 -0.5471
C -0.6645 -1.8299 1.2372
C 0.5931 0.3190 -0.2874
C 0.5571 0.3330 1.2426
H -0.7358 -2.8398 1.6436
H -1.5808 -1.3218 1.5513
N 1.8334 -3.0670 2.3368
C -0.5869 -0.4565 -0.8615
H 1.5125 -0.1401 -0.6566
C -3.3138 3.2112 -2.4219
SMILES: C#CN1CC[C@@H](NO)[C@@H]2CC[C@H](NCc3ncccn3)C[C@@H]21

27
C8H15NO2S
H 1.5271 -3.1153 0.8026
H -2.0216 0.1389 0.7912
N 2.1790 -1.7554 2.2025
H 3.5351 -2.3986 3.3034
C -1.8080 -0.4462 -1.2609
O -0.4916 1.4624 -0.8262
H -0.3286 0.4051 -2.5855
C 0.5366 2.3556 -1.2292
H -0.9984 -2.6832 0.2136
C -0.9727 -1.7364 0.7603
H 1.2214 4.3014 -0.6555
C -2.0267 -0.7840 0.2084
H 0.5015 -0.2300 1.2440
C 0.4392 -1.1619 0.6820
C 1.4415 -2.1182 1.2307
H -1.8439 -1.3532 -1.8661
H 0.4004 2.6030 -2.2880
H -3.0133 -1.2327 0.3280
H -0.5233 4.0697 -0.4811
O 3.0365 -2.7955 2.5861
H 1.5080 1.8680 -1.1169
C -0.4779 0.2395 -1.5126
H -2.5964 0.2238 -1.6076
S 0.9312 -0.8234 -1.0416
C 0.4475 3.5909 -0.3688
H 0.5871 3.3322 0.6791
H -1.1897 -1.9564 1.8083
SMILES: CCO[C@@H]1CCC[C@@H](/C=N/O)S1